## Conformers (calculated, isolated molecules, atoms numbered as in the SMILES, hydrogens last, ±0.4 kJ/mol)

### C=C[C@@H]1[C@@H](CSc2cnnc3ccccc23)C[C@H](C)[C@@H]1N

conformer  shape                                                                                          relative energy (kJ/mol)
1          C1-C2-C3-C4 -128°; C3-C4-C5-S6 70°; C4-C5-S6-C7 -88°; C5-S6-C7-C8 -34°; C18-C20-N21-H41 -178°  0.0
2          C1-C2-C3-C4 31°; C3-C4-C5-S6 -53°; C4-C5-S6-C7 -64°; C5-S6-C7-C8 -23°; C18-C20-N21-H41 -167°   0.7
3          C1-C2-C3-C4 -123°; C3-C4-C5-S6 -174°; C4-C5-S6-C7 61°; C5-S6-C7-C8 56°; C18-C20-N21-H41 64°    2.5
4          C1-C2-C3-C4 -122°; C3-C4-C5-S6 -174°; C4-C5-S6-C7 65°; C5-S6-C7-C8 76°; C18-C20-N21-H41 64°    2.6
5          C1-C2-C3-C4 -108°; C3-C4-C5-S6 -174°; C4-C5-S6-C7 -180°; C5-S6-C7-C8 -1°; C18-C20-N21-H41 71°  5.0

### C=C[C@@H]1[C@@H](CSc2cnnc3ccccc23)C[C@H](C)[C@H]1N

conformer  shape                                                                                           relative energy (kJ/mol)
1          C1-C2-C3-C4 -127°; C3-C4-C5-S6 65°; C4-C5-S6-C7 -89°; C5-S6-C7-C8 -55°; C18-C20-N21-H41 180°    0.0
2          C1-C2-C3-C4 -127°; C3-C4-C5-S6 -172°; C4-C5-S6-C7 -179°; C5-S6-C7-C8 -1°; C18-C20-N21-H41 -70°  2.0
3          C1-C2-C3-C4 -141°; C3-C4-C5-S6 -66°; C4-C5-S6-C7 87°; C5-S6-C7-C8 22°; C18-C20-N21-H41 179°     4.0
4          C1-C2-C3-C4 -126°; C3-C4-C5-S6 -175°; C4-C5-S6-C7 62°; C5-S6-C7-C8 70°; C18-C20-N21-H41 172°    4.6
5          C1-C2-C3-C4 -134°; C3-C4-C5-S6 -60°; C4-C5-S6-C7 -66°; C5-S6-C7-C8 110°; C18-C20-N21-H41 65°    7.1

### C=C[C@@H]1[C@H](CSc2cnnc3ccccc23)C[C@@H](C)[C@@H]1N

conformer  shape                                                                                          relative energy (kJ/mol)
1          C1-C2-C3-C4 -128°; C3-C4-C5-S6 175°; C4-C5-S6-C7 179°; C5-S6-C7-C8 0°; C18-C20-N21-H41 172°    0.0
2          C1-C2-C3-C4 -125°; C3-C4-C5-S6 60°; C4-C5-S6-C7 62°; C5-S6-C7-C8 53°; C18-C20-N21-H41 170°     2.2
3          C1-C2-C3-C4 -129°; C3-C4-C5-S6 178°; C4-C5-S6-C7 -58°; C5-S6-C7-C8 112°; C18-C20-N21-H41 171°  3.3
4          C1-C2-C3-C4 -128°; C3-C4-C5-S6 63°; C4-C5-S6-C7 65°; C5-S6-C7-C8 -110°; C18-C20-N21-H41 58°    5.5
5          C1-C2-C3-C4 -112°; C3-C4-C5-S6 64°; C4-C5-S6-C7 66°; C5-S6-C7-C8 66°; C18-C20-N21-H41 -174°    8.1